# Computed conformers (gas phase, atoms numbered as in the SMILES, hydrogens last, ±0.1 kcal/mol)

## N#Cc1c([C@@H](F)C#N)nnnc1C(F)(F)OCN

conformer: shape | relative energy (kcal/mol)
- 1: C3-C4-C5-F6 -54°; N11-C12-C13-F14 0°; C12-C13-O16-C17 173°; C13-O16-C17-N18 -173°; O16-C17-N18-H22 62° | 0.00
- 2: C3-C4-C5-F6 -53°; N11-C12-C13-F14 113°; C12-C13-O16-C17 -173°; C13-O16-C17-N18 151°; O16-C17-N18-H22 -61° | 0.11
- 3: C3-C4-C5-F6 -54°; N11-C12-C13-F14 113°; C12-C13-O16-C17 -173°; C13-O16-C17-N18 173°; O16-C17-N18-H22 62° | 0.14
- 4: C3-C4-C5-F6 98°; N11-C12-C13-F14 1°; C12-C13-O16-C17 177°; C13-O16-C17-N18 -162°; O16-C17-N18-H22 62° | 1.15
- 5: C3-C4-C5-F6 104°; N11-C12-C13-F14 116°; C12-C13-O16-C17 -178°; C13-O16-C17-N18 160°; O16-C17-N18-H22 -62° | 1.20

## N#Cc1c(CO)ccc2c1[C@@H](O)CC2

- 1: C3-C4-C5-O6 178°; C4-C5-O6-H17 179°; C10-C11-O12-H21 -73° | 0.00
- 2: C3-C4-C5-O6 157°; C4-C5-O6-H17 -68°; C10-C11-O12-H21 -73° | 0.05
- 3: C3-C4-C5-O6 71°; C4-C5-O6-H17 -157°; C10-C11-O12-H21 -69° | 1.15
- 4: C3-C4-C5-O6 -159°; C4-C5-O6-H17 70°; C10-C11-O12-H21 -166° | 1.61
- 5: C3-C4-C5-O6 175°; C4-C5-O6-H17 178°; C10-C11-O12-H21 -170° | 1.61

## N#Cc1c(CO)ncc2c1NCCC2

- 1: C3-C4-C5-O6 179°; C4-C5-O6-H17 2°; hydrogen bond O6-H···N7 1.97 Å | 0.00
- 2: C3-C4-C5-O6 -58°; C4-C5-O6-H17 81° | 3.05
- 3: C3-C4-C5-O6 56°; C4-C5-O6-H17 -81° | 3.09

## N#Cc1c(Cl)c(C#C[N+](=O)[O-])c(C(=O)O)c(Cl)c1/C(=N/O)C(F)F

- 1: C6-C12-C13-O14 -95°; C12-C13-O15-H25 -178°; C16-C18-C19-N20 90°; C19-N20-O21-H26 -177°; C18-C19-C22-F23 101° | 0.00
- 2: C6-C12-C13-O14 86°; C12-C13-O15-H25 179°; C16-C18-C19-N20 104°; C19-N20-O21-H26 -180°; C18-C19-C22-F23 -100° | 0.22
- 3: C6-C12-C13-O14 -100°; C12-C13-O15-H25 -178°; C16-C18-C19-N20 124°; C19-N20-O21-H26 -178°; C18-C19-C22-F23 -113° | 2.88
- 4: C6-C12-C13-O14 92°; C12-C13-O15-H25 178°; C16-C18-C19-N20 122°; C19-N20-O21-H26 -178°; C18-C19-C22-F23 129° | 3.00